**Deprotonation enthalpies of N#Cc1ccc(CC(=O)OCS)cc1, computed (gas phase, 298.15 K, from a machine-learned potential, ±0.6 kcal/mol)**

| ion formed | atom | deprotonation enthalpy (kcal/mol) |
| --- | --- | --- |
| N#Cc1ccc([CH-]C(=O)OCS)cc1 | C | 332.7 |
| N#Cc1ccc(CC(=O)OC[S-])cc1 | S | 335.8 |